Relaxed molecules: calculated positions (Å); atoms in the order of the SMILES, hydrogens last

**C=CC[C@H](C=C)N/C=C/NC(C)=O**

atom  x (Å)   y (Å)   z (Å)
C1    -1.021  0.412   3.952
C2    0.001   0.983   3.315
C3    -0.134  2.096   2.323
C4    0.281   1.662   0.913
C5    0.199   2.819   -0.035
C6    1.248   3.335   -0.674
N7    -0.621  0.601   0.475
C8    -0.262  -0.064  -0.705
C9    -0.310  -1.389  -0.865
N10   -0.075  -2.017  -2.097
C11   -0.060  -3.375  -2.232
C12   0.189   -3.880  -3.631
O13   -0.249  -4.126  -1.294
H14   -0.867  -0.397  4.651
H15   -2.037  0.751   3.795
H16   1.007   0.617   3.494
H17   -1.167  2.447   2.292
H18   0.500   2.935   2.614
H19   1.324   1.314   0.950
H20   -0.793  3.236   -0.177
H21   1.146   4.187   -1.330
H22   2.238   2.918   -0.548
H23   -0.810  -0.046  1.230
H24   0.014   0.590   -1.524
H25   -0.561  -2.079  -0.073
H26   0.094   -1.450  -2.907
H27   0.942   -4.662  -3.587
H28   0.512   -3.101  -4.318
H29   -0.732  -4.324  -4.007

Double bonds: C1=C2, C5=C6, C8=C9, C11=O13

C4 [C@H]: H19, C5, N7 anticlockwise seen from C3
C8=C9 E: N7 and N10 on opposite sides

**O=CCSSCC(F)F**

atom  x (Å)   y (Å)   z (Å)
O1    1.468   2.313   -0.200
C2    1.344   1.718   -1.242
C3    1.413   0.222   -1.348
S4    -0.183  -0.426  -1.931
S5    -1.548  0.376   -0.659
C6    -1.687  -0.804  0.705
C7    -0.597  -0.685  1.738
F8    0.552   -1.248  1.278
F9    -0.958  -1.384  2.846
H10   1.133   2.250   -2.185
H11   1.698   -0.224  -0.400
H12   2.112   -0.066  -2.135
H13   -2.638  -0.562  1.182
H14   -1.728  -1.823  0.326
H15   -0.378  0.342   2.028

Double bond: O1=C2

**Clc1ccc(/C=C\c2cccc(Cl)c2)cc1**

atom  x (Å)   y (Å)   z (Å)
Cl1   0.904   -5.060  0.385
C2    0.607   -3.511  -0.325
C3    1.266   -2.393  0.172
C4    1.020   -1.151  -0.394
C5    0.116   -1.009  -1.452
C6    -0.155  0.293   -2.082
C7    -0.277  1.491   -1.487
C8    -0.279  1.789   -0.044
C9    0.352   2.944   0.422
C10   0.354   3.253   1.777
C11   -0.289  2.427   2.689
C12   -0.938  1.292   2.216
Cl13  -1.765  0.262   3.336
C14   -0.945  0.966   0.870
C15   -0.509  -2.155  -1.950
C16   -0.279  -3.404  -1.388
H17   1.965   -2.501  0.988
H18   1.538   -0.283  -0.014
H19   -0.257  0.271   -3.161
H20   -0.400  2.353   -2.134
H21   0.852   3.595   -0.281
H22   0.855   4.145   2.126
H23   -0.301  2.655   3.745
H24   -1.467  0.083   0.535
H25   -1.195  -2.066  -2.782
H26   -0.773  -4.285  -1.769

Double bond: C6=C7
Aromatic bonds: C2:C3, C2:C16, C3:C4, C4:C5, C5:C15, C8:C9, C8:C14, C9:C10, C10:C11, C11:C12, C12:C14, C15:C16

C6=C7 Z: C5 and C8 on the same side